Calculated electron affinities of radicals (isolated molecules, 298.15 K, ±0.6 kcal/mol)

radical: anion | electron affinity (kcal/mol)
- [NH]C1C=CNC=C1: [NH-]C1C=CNC=C1 | 21.0
- NC1C=C[N]C=C1: NC1C=C[N-]C=C1 | 39.4
- CN(C)C(=O)[CH]C(F)F: CN(C)C(=O)[CH-]C(F)F | 54.0
- O=C[C]1CC(=O)N(C=O)C1: O=C[C-]1CC(=O)N(C=O)C1 | 55.3
- C#Cc1cccc(C(=O)NCC([CH2])=O)c1: C#Cc1cccc(C(=O)NCC([CH2-])=O)c1 | 57.5
- [CH2]S(=O)(=O)CC(=O)OCCc1ccccc1: [CH2-]S(=O)(=O)CC(=O)OCCc1ccccc1 | 57.7
- NC(=O)[C](C(O)B(O)OB(O)O)n1cnc(C(N)=O)n1: NC(=O)c1ncn([C-](C(N)=O)C(O)B(O)OB(O)O)n1 | 58.2
- O=CC1[CH]C(=O)N(C=O)C1: O=CC1[CH-]C(=O)N(C=O)C1 | 63.6
- CCC[N]S(=O)(=O)c1cccc(C2CC2)c1: CCC[N-]S(=O)(=O)c1cccc(C2CC2)c1 | 72.3
- CS(=O)(=O)[CH]C(=O)OCCc1ccccc1: CS(=O)(=O)[CH-]C(=O)OCCc1ccccc1 | 74.4
- C#Cc1cccc(C(=O)[N]CC(C)=O)c1: C#Cc1cccc(C(=O)[N-]CC(C)=O)c1 | 79.3
- [C]#Cc1cccc(C(=O)NCC(C)=O)c1: [C-]#Cc1cccc(C(=O)NCC(C)=O)c1 | 79.9
- [NH]C(=O)C(C(O)B(O)OB(O)O)n1cnc(C(N)=O)n1: [NH-]C(=O)C(C(O)B(O)OB(O)O)n1cnc(C(N)=O)n1 | 86.7
- NC(=O)c1ncn(C(C(N)=O)C(O)B([O])OB(O)O)n1: NC(=O)c1ncn(C(C(N)=O)C(O)B([O-])OB(O)O)n1 | 102.7